**Bond lengths and angles, calculated (gas phase, atoms numbered as in the SMILES, hydrogens last)**

NC[C@@H](O)Cc1ccccc1:

bond: length (Å)
N1-C2: 1.466
C2-C3: 1.520
C3-O4: 1.413
C3-C5: 1.522
C5-C6: 1.504
C6:C7: 1.396
C7:C8: 1.390
C8:C9: 1.391
C9:C10: 1.390
C10:C11: 1.391
C11:C6: 1.394

angle: value (degrees)
N1-C2-C3: 108.3
C2-C3-O4: 109.6
C2-C3-C5: 112.9
O4-C3-C5: 107.5
C3-C5-C6: 112.8
C5-C6-C7: 120.5
C5-C6-C11: 121.1
C7-C6-C11: 118.4
C6-C7-C8: 120.9
C7-C8-C9: 120.1
C8-C9-C10: 119.5
C9-C10-C11: 120.1
C10-C11-C6: 120.9

C=COB(OCNc1ccccc1)c1nnnn1C(=O)O:

bond: length (Å)
C1=C2: 1.326
C2-O3: 1.374
O3-B4: 1.359
B4-O5: 1.340
O5-C6: 1.449
C6-N7: 1.407
N7-C8: 1.400
C8:C9: 1.399
C9:C10: 1.386
C10:C11: 1.393
C11:C12: 1.389
C12:C13: 1.392
B4-C14: 1.588
C14:N15: 1.318
N15:N16: 1.368
N16:N17: 1.279
N17:N18: 1.352
N18-C19: 1.428
C19=O20: 1.189
C19-O21: 1.322
C13:C8: 1.395
N18:C14: 1.353

angle: value (degrees)
C1-C2-O3: 120.5
C2-O3-B4: 121.9
O3-B4-O5: 121.0
O3-B4-C14: 113.0
O5-B4-C14: 126.0
B4-O5-C6: 130.8
O5-C6-N7: 117.9
C6-N7-C8: 121.8
N7-C8-C9: 118.4
N7-C8-C13: 122.4
C9-C8-C13: 119.2
C8-C9-C10: 120.4
C9-C10-C11: 120.5
C10-C11-C12: 119.1

C=C(C)c1ncccc1C(N)=O:

bond: length (Å)
C1=C2: 1.337
C2-C3: 1.500
C2-C4: 1.487
C4:N5: 1.342
N5:C6: 1.330
C6:C7: 1.390
C7:C8: 1.383
C8:C9: 1.394
C9-C10: 1.504
C10-N11: 1.361
C10=O12: 1.217
C9:C4: 1.404

angle: value (degrees)
C1-C2-C3: 122.7
C1-C2-C4: 120.5
C3-C2-C4: 116.7
C2-C4-N5: 114.1
C2-C4-C9: 124.0
N5-C4-C9: 121.8
C4-N5-C6: 118.8
N5-C6-C7: 123.5
C6-C7-C8: 117.9
C7-C8-C9: 119.6
C8-C9-C10: 115.3
C8-C9-C4: 118.2
C10-C9-C4: 126.5
C9-C10-N11: 116.6

CC(C)(C)c1ccc(CN)cn1:

bond: length (Å)
C1-C2: 1.525
C2-C3: 1.531
C2-C4: 1.531
C2-C5: 1.522
C5:C6: 1.396
C6:C7: 1.387
C7:C8: 1.390
C8-C9: 1.503
C9-N10: 1.463
C8:C11: 1.391
C11:N12: 1.333
N12:C5: 1.339

angle: value (degrees)
C1-C2-C3: 109.1
C1-C2-C4: 109.1
C1-C2-C5: 112.3
C3-C2-C4: 109.2
C3-C2-C5: 108.6
C4-C2-C5: 108.5
C2-C5-C6: 123.4
C2-C5-N12: 115.4
C6-C5-N12: 121.3
C5-C6-C7: 119.6
C6-C7-C8: 119.4
C7-C8-C9: 121.8
C7-C8-C11: 116.8
C9-C8-C11: 121.4

CS[C@@H]1CCNC[C@@]1(C)C#N:

bond: length (Å)
C1-S2: 1.805
S2-C3: 1.815
C3-C4: 1.528
C4-C5: 1.522
C5-N6: 1.456
N6-C7: 1.451
C7-C8: 1.543
C8-C9: 1.530
C8-C10: 1.470
C10#N11: 1.157
C8-C3: 1.551

angle: value (degrees)
C1-S2-C3: 101.4
S2-C3-C4: 109.4
S2-C3-C8: 114.4
C4-C3-C8: 110.4
C3-C4-C5: 110.8
C4-C5-N6: 109.3
C5-N6-C7: 111.2
N6-C7-C8: 109.2
C7-C8-C9: 110.7
C7-C8-C10: 107.3
C7-C8-C3: 107.6
C9-C8-C10: 108.9
C9-C8-C3: 113.3
C10-C8-C3: 108.8